# Calculated conformers (gas phase, atoms numbered as in the SMILES, hydrogens last, from a machine-learned potential, ±0.4 kJ/mol)

## CC(=O)c1nncn1[P@@](C)CC[C@@H](C)c1ccccc1

conformer  shape                                                                                             ΔE (kJ/mol)
1          C1-C2-C4-N5 1°; C7-N8-P9-C10 129°; N8-P9-C11-C12 61°; P9-C11-C12-C13 177°; C11-C12-C13-C14 174°   0.00
2          C1-C2-C4-N5 0°; C7-N8-P9-C10 129°; N8-P9-C11-C12 64°; P9-C11-C12-C13 177°; C11-C12-C13-C14 177°   0.01
3          C1-C2-C4-N5 9°; C7-N8-P9-C10 2°; N8-P9-C11-C12 -174°; P9-C11-C12-C13 -177°; C11-C12-C13-C14 177°  3.48
4          C1-C2-C4-N5 2°; C7-N8-P9-C10 129°; N8-P9-C11-C12 62°; P9-C11-C12-C13 -175°; C11-C12-C13-C14 68°   3.96
5          C1-C2-C4-N5 9°; C7-N8-P9-C10 5°; N8-P9-C11-C12 -30°; P9-C11-C12-C13 -161°; C11-C12-C13-C14 -61°   5.54

## COC(=O)c1csc(OC(F)(F)F)c1

conformer  shape                                                                     ΔE (kJ/mol)
1          C1-O2-C3-O4 0°; O2-C3-C5-C6 0°; S7-C8-O9-C10 102°; C8-O9-C10-F11 -178°    0.00
2          C1-O2-C3-O4 0°; O2-C3-C5-C6 180°; S7-C8-O9-C10 99°; C8-O9-C10-F11 62°     0.21
3          C1-O2-C3-O4 0°; O2-C3-C5-C6 -1°; S7-C8-O9-C10 171°; C8-O9-C10-F11 64°     3.85
4          C1-O2-C3-O4 0°; O2-C3-C5-C6 -180°; S7-C8-O9-C10 180°; C8-O9-C10-F11 180°  4.23

## OCOCCc1ccccc1

conformer  shape                                                                                      ΔE (kJ/mol)
1          H12-O1-C2-O3 65°; O1-C2-O3-C4 70°; C2-O3-C4-C5 -178°; O3-C4-C5-C6 -178°; C4-C5-C6-C7 -86°  0.00
2          H12-O1-C2-O3 -60°; O1-C2-O3-C4 -69°; C2-O3-C4-C5 171°; O3-C4-C5-C6 -68°; C4-C5-C6-C7 -95°  0.08
3          H12-O1-C2-O3 -65°; O1-C2-O3-C4 -68°; C2-O3-C4-C5 -172°; O3-C4-C5-C6 68°; C4-C5-C6-C7 98°   0.84
4          H12-O1-C2-O3 61°; O1-C2-O3-C4 70°; C2-O3-C4-C5 85°; O3-C4-C5-C6 177°; C4-C5-C6-C7 84°      3.11
5          H12-O1-C2-O3 58°; O1-C2-O3-C4 78°; C2-O3-C4-C5 -76°; O3-C4-C5-C6 -55°; C4-C5-C6-C7 117°    5.15

## CONC(=O)NF

conformer  shape                                                 ΔE (kJ/mol)
1          C1-O2-N3-C4 92°; O2-N3-C4-O5 -20°; N3-C4-N6-F7 -31°   0.00
2          C1-O2-N3-C4 95°; O2-N3-C4-O5 -22°; N3-C4-N6-F7 19°    1.08
3          C1-O2-N3-C4 119°; O2-N3-C4-O5 159°; N3-C4-N6-F7 171°  3.59
4          C1-O2-N3-C4 127°; O2-N3-C4-O5 147°; N3-C4-N6-F7 -36°  9.42
5          C1-O2-N3-C4 -94°; O2-N3-C4-O5 19°; N3-C4-N6-F7 -166°  17.92

## C#C[C@@]12O[C@@H]3C[C@@H](F)CC[C@@H]3[C@@H]1CC[C@H](NCC=O)[C@H]2C

conformer  shape                                                             ΔE (kJ/mol)
1          C14-C15-N16-C17 -64°; C15-N16-C17-C18 -157°; N16-C17-C18-O19 13°  0.00
2          C14-C15-N16-C17 69°; C15-N16-C17-C18 169°; N16-C17-C18-O19 141°   0.32
3          C14-C15-N16-C17 -64°; C15-N16-C17-C18 87°; N16-C17-C18-O19 -142°  1.70
4          C14-C15-N16-C17 69°; C15-N16-C17-C18 75°; N16-C17-C18-O19 8°      13.30

## C#C[C@@]12O[C@@H]3C[C@H](F)CC[C@H]3[C@@H]1CC[C@H](NCC=O)[C@H]2C

conformer  shape                                                                                                                                                                                                                                   ΔE (kJ/mol)
1          C14-C15-N16-C17 79°; C15-N16-C17-C18 75°; N16-C17-C18-O19 7°; C2 on C3 axial; O4 on C3 equatorial; C11 on C12 axial; N16 on C15 equatorial; C21 on C20 equatorial; O4 on C5 equatorial; F8 on C7 equatorial; C12 on C11 equatorial      0.00
2          C14-C15-N16-C17 71°; C15-N16-C17-C18 -154°; N16-C17-C18-O19 13°                                                                                                                                                                         2.08
3          C14-C15-N16-C17 72°; C15-N16-C17-C18 58°; N16-C17-C18-O19 -140°; C2 on C3 axial; O4 on C3 equatorial; C11 on C12 axial; N16 on C15 equatorial; C21 on C20 equatorial; O4 on C5 equatorial; F8 on C7 equatorial; C12 on C11 equatorial   5.21
4          C14-C15-N16-C17 141°; C15-N16-C17-C18 -78°; N16-C17-C18-O19 147°; C2 on C3 axial; O4 on C3 equatorial; C11 on C12 axial; N16 on C15 equatorial; C21 on C20 equatorial; O4 on C5 equatorial; F8 on C7 equatorial; C12 on C11 equatorial  8.70
5          C14-C15-N16-C17 -58°; C15-N16-C17-C18 -68°; N16-C17-C18-O19 136°                                                                                                                                                                        13.50